Deprotonation enthalpies of N#Cc1nc(C(N)=O)cs1 (calculated, gas phase, 298.15 K, ±0.02 eV):

| ion formed | atom | deprotonation enthalpy (eV) |
| --- | --- | --- |
| N#Cc1nc(C([NH-])=O)cs1 | N | 15.180 |